**Computed electron affinities of radicals (gas phase, 298.15 K, from a machine-learned potential, ±0.02 eV)**

{"radical": "CC(C)C[N]c1cccc(O)c1", "anion": "CC(C)C[N-]c1cccc(O)c1", "electron_affinity_ev": 1.797}
{"radical": "CC(C)CNc1cccc([O])c1", "anion": "CC(C)CNc1cccc([O-])c1", "electron_affinity_ev": 2.184}
{"radical": "[NH]c1ccc2ccc(CO)cc2n1", "anion": "[NH-]c1ccc2ccc(CO)cc2n1", "electron_affinity_ev": 2.470}
{"radical": "Nc1ccc2ccc(C[O])cc2n1", "anion": "Nc1ccc2ccc(C[O-])cc2n1", "electron_affinity_ev": 2.209}
{"radical": "[C]#CCC1NC1c1ccc(N)cc1", "anion": "[C-]#CCC1NC1c1ccc(N)cc1", "electron_affinity_ev": 3.312}
{"radical": "C#CCC1[N]C1c1ccc(N)cc1", "anion": "C#CCC1[N-]C1c1ccc(N)cc1", "electron_affinity_ev": 1.470}
{"radical": "C#CCC1NC1c1ccc([NH])cc1", "anion": "C#CCC1NC1c1ccc([NH-])cc1", "electron_affinity_ev": 1.777}